Calculated heats of reaction (isolated molecules, 298.15 K, ±0.7 kcal/mol):

| reaction | ΔH (kcal/mol) |
| --- | --- |
| CC(=O)c1cnc(F)cn1 + hydroxylamine, NO ⇌ CC(=NO)c1cnc(F)cn1 + water, O | -11.4 |
| CC(=O)c1cnc(F)cn1 + hydrogen cyanide, C#N ⇌ CC(O)(C#N)c1cnc(F)cn1 | -8.1 |
| OCC1CN(O)CCO1 + methane, C ⇌ CC1CN(O)CCO1 + methanol, CO | 6.1 |
| OCC1CN(O)CCO1 ⇌ C=C1CN(O)CCO1 + water, O | 8.9 |
| N#Cc1ccc(-c2c[nH]c(=O)nc2N)cc1 + nitric acid, O[N+](=O)[O-] ⇌ N#Cc1ccc(-c2c[nH]c(=O)nc2N)cc1[N+](=O)[O-] + water, O | -22.7 |
| N#Cc1ccc(-c2c[nH]c(=O)nc2N)cc1 + water, O ⇌ NC(=O)c1ccc(-c2c[nH]c(=O)nc2N)cc1 | -18.1 |
| CS(=O)(=O)CC=NCO + chlorine, ClCl ⇌ O=S(=O)(CCl)CC=NCO + hydrogen chloride, Cl | -22.7 |
| CS(=O)(=O)CC=NCO ⇌ CS(=O)(=O)CC=NC=O + hydrogen, [H][H] | 14.1 |